# Isomers (calculated, isolated molecules, 298.15 K)

## C9H18N2 (±0.02 eV)

isomer,enthalpy above the lowest of these (eV)
C[C@@H]1CC[C@H]2NCNC[C@@H]2C1,0.000
C1CC[C@H]2CNCNC[C@H]2C1,0.496
C[C@@H]1CC[C@H]2[C@@H]1N[C@@H]2N(C)C,1.239
CN(C)[C@@H]1C[C@H]2NCCC[C@@H]12,1.405

## C10H11NS (±0.01 eV)

isomer,enthalpy above the lowest of these (eV)
CS/C=C\C=C\c1ccncc1,0.000
CS/C=C/C=C/c1ccncc1,0.007
CS/C=C\C=C/c1ccncc1,0.097
CS/C=C/C=C\c1ccncc1,0.112